# Calculated vibrations (isolated molecules, harmonic)

## CCN1O[C@@]23CCOCC[C@@H]2CCO[C@@H]3[C@@H]1C, C13H23NO3

Vibrational wavenumbers, cm⁻¹: 60, 65, 97, 135, 152, 165, 176, 194, 205, 231, 256, 273, 295, 325, 339, 364, 388, 404, 425, 445, 474, 508, 529, 545, 575, 618, 631, 720, 740, 772, 813, 822, 851, 882, 900, 907, 910, 953, 961, 990, 1000, 1016, 1033, 1052, 1063, 1079, 1097, 1102, 1129, 1134, 1144, 1155, 1166, 1167, 1189, 1208, 1219, 1232, 1247, 1267, 1277, 1294, 1316, 1319, 1321, 1338, 1348, 1370, 1375, 1386, 1390, 1395, 1398, 1399, 1408, 1415, 1418, 1421, 1425, 1442, 1468, 1483, 1483, 1494, 1496, 1498, 1498, 1500, 1510, 1510, 1516, 2973, 2981, 2994, 3002, 3024, 3028, 3031, 3033, 3043, 3049, 3050, 3070, 3076, 3082, 3090, 3092, 3104, 3116, 3122, 3126, 3136, 3138, 3151
Zero-point energy: 224.8 kcal/mol
Entropy at 298.15 K (vibrations below 60 cm^-1 counted as 60): 515.8 J/(mol K)
Rotational constants (GHz): 0.588, 0.497, 0.334

## CCN1O[C@@]23CCOCC[C@H]2CCO[C@@H]3[C@@H]1C, C13H23NO3

Vibrational wavenumbers, cm⁻¹: 53, 90, 103, 134, 137, 160, 174, 189, 200, 210, 217, 250, 281, 293, 338, 354, 392, 402, 442, 453, 500, 532, 553, 570, 583, 603, 636, 718, 739, 768, 813, 820, 845, 868, 889, 902, 914, 925, 959, 986, 997, 1018, 1026, 1041, 1068, 1087, 1092, 1108, 1119, 1129, 1142, 1150, 1168, 1183, 1186, 1198, 1212, 1229, 1249, 1255, 1266, 1288, 1305, 1319, 1327, 1339, 1343, 1362, 1377, 1384, 1391, 1399, 1401, 1407, 1411, 1415, 1420, 1423, 1436, 1449, 1482, 1483, 1490, 1494, 1495, 1497, 1504, 1512, 1514, 1516, 1525, 2977, 3002, 3025, 3028, 3033, 3034, 3042, 3048, 3049, 3050, 3054, 3063, 3069, 3075, 3080, 3095, 3097, 3102, 3122, 3125, 3130, 3139, 3154
Zero-point energy: 224.8 kcal/mol
Entropy at 298.15 K (vibrations below 60 cm^-1 counted as 60): 517.0 J/(mol K)
Rotational constants (GHz): 0.573, 0.499, 0.349

## CCN1c2cc(CCO)ncc2N[C@@H]1C(N)=O, C11H16N4O2

Vibrational wavenumbers, cm⁻¹: 18, 28, 44, 59, 81, 116, 131, 164, 198, 225, 233, 258, 283, 329, 338, 358, 378, 391, 430, 464, 505, 544, 557, 592, 613, 649, 662, 672, 720, 759, 763, 793, 807, 833, 849, 888, 909, 923, 934, 965, 981, 1057, 1072, 1077, 1102, 1106, 1120, 1124, 1189, 1213, 1225, 1233, 1251, 1274, 1304, 1334, 1342, 1362, 1368, 1385, 1398, 1401, 1408, 1422, 1446, 1463, 1469, 1482, 1495, 1500, 1511, 1514, 1550, 1598, 1646, 1661, 1771, 2954, 2997, 3023, 3030, 3043, 3077, 3092, 3107, 3125, 3134, 3177, 3198, 3580, 3589, 3681, 3734
Zero-point energy: 172.8 kcal/mol
Entropy at 298.15 K (vibrations below 60 cm^-1 counted as 60): 539.8 J/(mol K)
Rotational constants (GHz): 1.085, 0.244, 0.210

## CCN1c2ccc(C(=O)OC)cc2[C@@H](/C=N/O)[C@@H]1C(N)=O, C14H17N3O4

Vibrational wavenumbers, cm⁻¹: 31, 43, 50, 64, 66, 87, 92, 115, 134, 137, 159, 173, 179, 201, 220, 239, 279, 300, 304, 324, 339, 373, 382, 400, 405, 421, 452, 482, 516, 543, 591, 600, 626, 644, 662, 699, 736, 749, 780, 786, 821, 823, 837, 901, 910, 939, 942, 962, 974, 985, 1024, 1029, 1070, 1096, 1111, 1129, 1132, 1148, 1173, 1186, 1199, 1220, 1225, 1244, 1272, 1282, 1296, 1302, 1324, 1333, 1347, 1371, 1385, 1414, 1418, 1440, 1445, 1473, 1487, 1495, 1502, 1504, 1509, 1518, 1546, 1630, 1635, 1660, 1702, 1765, 1776, 2989, 3001, 3040, 3064, 3066, 3107, 3120, 3127, 3129, 3145, 3175, 3193, 3199, 3218, 3550, 3708, 3842
Zero-point energy: 191.5 kcal/mol
Entropy at 298.15 K (vibrations below 60 cm^-1 counted as 60): 624.3 J/(mol K)
Rotational constants (GHz): 0.487, 0.178, 0.144